Computed positions (Å), relaxed molecules. Atoms in the order of the SMILES, hydrogens last

O=C[C@@H]1C(=O)NC(=O)[C@@H]1C(=O)O:

Bonds of each atom but hydrogen, with their lengths:
O1: C2 1.203
C2: O1 1.203, C3 1.529, H13 1.097
C3: C2 1.529, C4 1.527, C9 1.526, H14 1.084
C4: C3 1.527, O5 1.200, N6 1.391
O5: C4 1.200
N6: C4 1.391, C7 1.373, H15 1.008
C7: N6 1.373, O8 1.209, C9 1.515
O8: C7 1.209
C9: C3 1.526, C7 1.515, C10 1.524, H16 1.095
C10: C9 1.524, O11 1.199, O12 1.328
O11: C10 1.199
O12: C10 1.328, H17 0.976

Angles: O1–C2–C3 121°, C2–C3–C4 105°, C2–C3–C9 111°, C4–C3–C9 103°, C3–C4–O5 128°, C3–C4–N6 107°, O5–C4–N6 125°, C4–N6–C7 114°, N6–C7–O8 126°, N6–C7–C9 107°, O8–C7–C9 127°, C3–C9–C7 104°, C3–C9–C10 115°, C7–C9–C10 116°, C9–C10–O11 121°, C9–C10–O12 116°, O11–C10–O12 123°

17
O=C[C@@H]1C(=O)NC(=O)[C@@H]1C(=O)O
O -1.764 -0.656 -0.981
C -1.829 -0.407 0.194
C -0.628 0.174 0.940
C -0.624 1.656 0.570
O -1.305 2.532 1.027
N 0.285 1.801 -0.473
C 1.002 0.664 -0.751
O 1.776 0.513 -1.668
C 0.680 -0.335 0.342
C 0.683 -1.805 -0.060
O 0.046 -2.609 0.561
O 1.484 -2.134 -1.067
H -2.755 -0.531 0.769
H -0.733 0.043 2.011
H 0.368 2.650 -1.010
H 1.479 -0.230 1.083
H 1.835 -1.325 -1.485

CCC/C=C/C(=O)OO:

Bonds of each atom but hydrogen, with their lengths:
C1: C2 1.520, H10 1.089, H11 1.090, H12 1.091
C2: C1 1.520, C3 1.530, H13 1.091, H14 1.092
C3: C2 1.530, C4 1.491, H15 1.093, H16 1.091
C4: C3 1.491, C5 1.335, H17 1.086
C5: C4 1.335, C6 1.466, H18 1.080
C6: C5 1.466, O7 1.210, O8 1.351
O7: C6 1.210
O8: C6 1.351, O9 1.434
O9: O8 1.434, H19 0.981

Angles: C1–C2–C3 112°, C2–C3–C4 112°, C3–C4–C5 125°, C4–C5–C6 120°, C5–C6–O7 128°, C5–C6–O8 110°, O7–C6–O8 122°, C6–O8–O9 110°

C4=C5 E: C3 and C6 on opposite sides

19
CCC/C=C/C(=O)OO
C -1.814 2.810 -0.438
C -1.493 1.332 -0.282
C -0.011 1.043 -0.527
C 0.304 -0.409 -0.401
C 1.174 -0.924 0.471
C 1.394 -2.373 0.519
O 0.865 -3.228 -0.154
O 2.315 -2.675 1.460
O 2.530 -4.092 1.507
H -2.870 3.008 -0.263
H -1.570 3.158 -1.442
H -1.239 3.409 0.270
H -1.762 0.994 0.720
H -2.092 0.745 -0.981
H 0.246 1.375 -1.536
H 0.601 1.619 0.168
H -0.223 -1.097 -1.055
H 1.739 -0.311 1.158
H 1.906 -4.381 0.808